Enthalpies of isomers, calculated (isolated molecules, 298.15 K):

**C13H9FO (±3 kJ/mol)**

isomer                         ΔH relative to the lowest isomer listed (kJ/mol)
O=Cc1ccc(-c2ccc(F)cc2)cc1      0.0
O=Cc1cccc(-c2ccc(F)cc2)c1      0.8
CC#Cc1ccc(-c2ccc(F)cc2)o1      186.4
Fc1ccc(C=C=Cc2ccco2)cc1        201.8
C#CC(=O)/C(=C/C=C)c1ccc(F)cc1  278.4

**C16H18ClFN2O3S (±1.4 kJ/mol)**

isomer                                              ΔH relative to the lowest isomer listed (kJ/mol)
COC(=O)[C@@](C)(c1ncns1)c1cccc(F)c1[C@@](C)(CCl)OC  0.0
COC(=O)[C@@](C)(c1ncns1)c1cccc(F)c1[C@](C)(CCl)OC   3.2

**C12H23BN2O3S (±1.2 kJ/mol)**

isomer                                                  ΔH relative to the lowest isomer listed (kJ/mol)
CO[C@@H]1CC[C@@H](C(C)(C)C)[C@@H]1/N=N/[C@]1(B(O)O)CS1  0.0
CO[C@@H]1CC[C@H](C(C)(C)C)[C@@H]1/N=N/[C@]1(B(O)O)CS1   3.5
CO[C@@H]1CC[C@@H](C(C)(C)C)[C@H]1/N=N/[C@@]1(B(O)O)CS1  5.5